Enthalpies of homolysis, calculated (gas phase, 298.15 K, some bonds left out, machine-learned potential, ±2 kJ/mol):

C=CC1CCCCC1C(F)(F)F:

| bond | radicals formed | enthalpy of homolysis (kJ/mol) |
| --- | --- | --- |
| C-C | [CH]=C + FC(F)(F)C1[CH]CCCC1 | 413 |
| C-C | C=CC1[CH]CCCC1 + F[C](F)F | 416 |
| C-F | C=CC1CCCCC1[C](F)F + [F] | 528 |
| C-H | [CH]=CC1CCCCC1C(F)(F)F + [H] | 466 |
| C-H | C=[C]C1CCCCC1C(F)(F)F + [H] | 454 |
| C-H | C=C[C]1CCCCC1C(F)(F)F + [H] | 354 |
| C-H | C=CC1[CH]CCCC1C(F)(F)F + [H] | 417 |
| C-H | C=CC1C[CH]CCC1C(F)(F)F + [H] | 415 |
| C-H | C=CC1CC[CH]CC1C(F)(F)F + [H] | 415 |
| C-H | C=CC1CCC[CH]C1C(F)(F)F + [H] | 417 |
| C-H | C=CC1CCCC[C]1C(F)(F)F + [H] | 416 |

CB(C)CCl:

| bond | radicals formed | enthalpy of homolysis (kJ/mol) |
| --- | --- | --- |
| C-B | [CH3] + C[B]CCl | 431 |
| C-B | C[B]C + [CH2]Cl | 422 |
| C-Cl | [CH2]B(C)C + [Cl] | 327 |
| C-H | [CH2]B(C)CCl + [H] | 402 |
| C-H | CB(C)[CH]Cl + [H] | 370 |

FC(F)C1(C(F)(F)F)CCNCC1:

| bond | radicals formed | enthalpy of homolysis (kJ/mol) |
| --- | --- | --- |
| C-F | [F] + F[CH]C1(C(F)(F)F)CCNCC1 | 488 |
| C-C | F[CH]F + FC(F)(F)[C]1CCNCC1 | 366 |
| C-C | FC(F)[C]1CCNCC1 + F[C](F)F | 387 |
| C-F | F[C](F)C1(C(F)F)CCNCC1 + [F] | 518 |
| C-H | F[C](F)C1(C(F)(F)F)CCNCC1 + [H] | 422 |
| C-H | FC(F)C1(C(F)(F)F)C[CH]NCC1 + [H] | 385 |
| N-H | FC(F)C1(C(F)(F)F)CC[N]CC1 + [H] | 401 |

O=C(C=CCCl)CCc1ccccc1:

| bond | radicals formed | enthalpy of homolysis (kJ/mol) |
| --- | --- | --- |
| C-C | O=[C]CCc1ccccc1 + [CH]=CCCl | 404 |
| C-C | [CH]=CC(=O)CCc1ccccc1 + [CH2]Cl | 415 |
| C-Cl | [CH2]C=CC(=O)CCc1ccccc1 + [Cl] | 278 |
| C-C | O=[C]C=CCCl + [CH2]Cc1ccccc1 | 356 |
| C-C | [CH2]C(=O)C=CCCl + [CH2]c1ccccc1 | 301 |
| C-C | [CH2]CC(=O)C=CCCl + [c]1ccccc1 | 430 |
| C-H | O=C([C]=CCCl)CCc1ccccc1 + [H] | 449 |
| C-H | O=C(C=[C]CCl)CCc1ccccc1 + [H] | 461 |
| C-H | O=C(C=C[CH]Cl)CCc1ccccc1 + [H] | 339 |
| C-H | O=C([CH]Cc1ccccc1)C=CCCl + [H] | 384 |
| C-H | O=C(C=CCCl)C[CH]c1ccccc1 + [H] | 371 |
| C-H | O=C(C=CCCl)CCc1[c]cccc1 + [H] | 471 |
| C-H | O=C(C=CCCl)CCc1c[c]ccc1 + [H] | 471 |
| C-H | O=C(C=CCCl)CCc1cc[c]cc1 + [H] | 473 |

NC(=O)CNC(=O)C(N)N:

| bond | radicals formed | enthalpy of homolysis (kJ/mol) |
| --- | --- | --- |
| C-N | [NH2] + NC(N)C(=O)NC[C]=O | 423 |
| C-C | N[C]=O + [CH2]NC(=O)C(N)N | 337 |
| C-N | [CH2]C(N)=O + [NH]C(=O)C(N)N | 404 |
| C-N | [NH]CC(N)=O + NC(N)[C]=O | 411 |
| C-C | NC(=O)CN[C]=O + N[CH]N | 349 |
| C-N | N[CH]C(=O)NCC(N)=O + [NH2] | 320 |
| N-H | [NH]C(=O)CNC(=O)C(N)N + [H] | 478 |
| C-H | NC(=O)[CH]NC(=O)C(N)N + [H] | 359 |
| N-H | NC(=O)C[N]C(=O)C(N)N + [H] | 464 |
| C-H | N[C](N)C(=O)NCC(N)=O + [H] | 334 |
| N-H | [NH]C(N)C(=O)NCC(N)=O + [H] | 417 |

CC(=O)NC1C=COC=C1:

| bond | radicals formed | enthalpy of homolysis (kJ/mol) |
| --- | --- | --- |
| C-C | [CH3] + O=[C]NC1C=COC=C1 | 367 |
| C-N | C[C]=O + [NH]C1C=COC=C1 | 409 |
| C-N | CC([NH])=O + [CH]1C=COC=C1 | 300 |
| C-H | [CH2]C(=O)NC1C=COC=C1 + [H] | 412 |
| N-H | CC(=O)[N]C1C=COC=C1 + [H] | 455 |
| C-H | CC(=O)N[C]1C=COC=C1 + [H] | 325 |
| C-H | CC(=O)NC1[C]=COC=C1 + [H] | 477 |
| C-H | CC(=O)NC1C=[C]OC=C1 + [H] | 475 |